# Conformers, calculated (gas phase, atoms numbered as in the SMILES, hydrogens last, from a machine-learned potential, ±0.004 eV)

## CS[C@@H](C)CC=O

conformer  shape                                                 relative energy (eV)
1          C1-S2-C3-C4 67°; S2-C3-C5-C6 167°; C3-C5-C6-O7 -7°    0.000
2          C1-S2-C3-C4 166°; S2-C3-C5-C6 168°; C3-C5-C6-O7 -6°   0.003
3          C1-S2-C3-C4 -74°; S2-C3-C5-C6 49°; C3-C5-C6-O7 -132°  0.014
4          C1-S2-C3-C4 -61°; S2-C3-C5-C6 161°; C3-C5-C6-O7 -6°   0.024
5          C1-S2-C3-C4 64°; S2-C3-C5-C6 170°; C3-C5-C6-O7 122°   0.046

## NC(=O)[C@@H]1C[C@@H]2CSCO[C@@H]2C1

conformer  shape                                                                                                     relative energy (eV)
1          H13-N1-C2-O3 8°; N1-C2-C4-C5 76°; C5 on C6 axial; C12 on C11 equatorial; hydrogen bond N1-H···O10 2.05 Å  0.000
2          H13-N1-C2-O3 168°; N1-C2-C4-C5 178°; C5 on C6 axial; C12 on C11 equatorial                                0.169
3          H13-N1-C2-O3 8°; N1-C2-C4-C5 110°; hydrogen bond N1-H···O10 2.00 Å                                        0.194
4          H13-N1-C2-O3 0°; N1-C2-C4-C5 -121°                                                                        0.214
5          H13-N1-C2-O3 176°; N1-C2-C4-C5 75°; hydrogen bond N1-H···O10 2.02 Å                                       0.232

## NC(=O)[C@@H]1C[C@@H]2CSCO[C@H]2C1

conformer  shape                                                                              relative energy (eV)
1          H13-N1-C2-O3 176°; N1-C2-C4-C5 -142°; C5 on C6 equatorial; C12 on C11 equatorial   0.000
2          H13-N1-C2-O3 -177°; N1-C2-C4-C5 -122°; C5 on C6 equatorial; C12 on C11 equatorial  0.003
3          H13-N1-C2-O3 -167°; N1-C2-C4-C5 84°; C5 on C6 equatorial; C12 on C11 equatorial    0.100
4          H13-N1-C2-O3 7°; N1-C2-C4-C5 -149°                                                 0.246
5          H13-N1-C2-O3 6°; N1-C2-C4-C5 -150°                                                 0.246

## NC(=O)[C@@H]1C[C@H]2CSCO[C@@H]2C1

conformer  shape                                                                           relative energy (eV)
1          H13-N1-C2-O3 9°; N1-C2-C4-C5 -166°; C5 on C6 equatorial; C12 on C11 equatorial  0.000
2          H13-N1-C2-O3 0°; N1-C2-C4-C5 -104°; C5 on C6 equatorial; C12 on C11 equatorial  0.008
3          H13-N1-C2-O3 -8°; N1-C2-C4-C5 60°; C5 on C6 equatorial; C12 on C11 equatorial   0.076
4          H13-N1-C2-O3 175°; N1-C2-C4-C5 -157°                                            0.206
5          H13-N1-C2-O3 176°; N1-C2-C4-C5 -113°                                            0.214